Vibrations, computed (gas phase, harmonic):

COc1nc2ccc(N(C)C)cc2[nH]1, C10H13N3O

Frequencies (harmonic, cm-1): 45, 61, 118, 147, 149, 184, 194, 208, 246, 266, 302, 343, 368, 394, 423, 445, 480, 509, 580, 603, 640, 717, 726, 749, 756, 811, 821, 872, 929, 947, 986, 1011, 1084, 1085, 1131, 1147, 1155, 1171, 1191, 1218, 1236, 1254, 1269, 1304, 1332, 1363, 1387, 1447, 1460, 1480, 1491, 1493, 1496, 1500, 1509, 1515, 1519, 1536, 1547, 1617, 1642, 1691, 2970, 2983, 3061, 3085, 3092, 3131, 3140, 3142, 3178, 3201, 3223, 3230, 3687
Zero-point energy: 588.7 kJ/mol
Entropy at 298.15 K (vibrations below 60 cm^-1 counted as 60): 470.5 J/(mol K)
Rotational constants (GHz): 2.339, 0.335, 0.295

CC(=O)Nc1ncccc1Oc1ccccc1C(F)F, C14H12F2N2O2

Frequencies (harmonic, cm-1): 13, 22, 36, 47, 58, 76, 113, 128, 156, 194, 197, 225, 242, 289, 328, 361, 380, 405, 456, 471, 497, 540, 558, 562, 568, 579, 596, 628, 653, 672, 692, 761, 769, 777, 796, 816, 825, 856, 892, 900, 938, 959, 976, 979, 1007, 1029, 1056, 1066, 1088, 1091, 1098, 1121, 1151, 1175, 1190, 1222, 1254, 1268, 1295, 1309, 1326, 1332, 1370, 1385, 1416, 1419, 1445, 1460, 1481, 1494, 1502, 1530, 1541, 1630, 1641, 1650, 1661, 1759, 3071, 3121, 3148, 3178, 3187, 3192, 3203, 3204, 3211, 3220, 3221, 3601
Zero-point energy: 634.1 kJ/mol
Entropy at 298.15 K (vibrations below 60 cm^-1 counted as 60): 567.9 J/(mol K)
Rotational constants (GHz): 0.539, 0.202, 0.190